Calculated proton affinities (isolated molecules, 298.15 K, ±0.5 kcal/mol)

CS(=O)(=O)OC=CC#N

{"ion_formed": "CS(=O)(=O)OC=CC#[NH+]", "atom": "N", "proton_affinity_kcal_per_mol": 192.7}
{"ion_formed": "CS(=O)(=[OH+])OC=CC#N", "atom": "O", "proton_affinity_kcal_per_mol": 185.0}
{"ion_formed": "CS(=O)(=O)[OH+]C=CC#N", "atom": "O", "proton_affinity_kcal_per_mol": 166.6}

CSCC(C)N

{"ion_formed": "CSCC(C)[NH3+]", "atom": "N", "proton_affinity_kcal_per_mol": 224.0}

CNc1cnc(F)o1

{"ion_formed": "CNc1c[nH+]c(F)o1", "atom": "N", "proton_affinity_kcal_per_mol": 210.9}
{"ion_formed": "C[NH2+]c1cnc(F)o1", "atom": "N", "proton_affinity_kcal_per_mol": 199.5}

C=CC(C(F)F)S(C)=O

{"ion_formed": "C=CC(C(F)F)S(C)=[OH+]", "atom": "O", "proton_affinity_kcal_per_mol": 210.1}

COc1nc(CN)cs1

{"ion_formed": "COc1[nH+]c(CN)cs1", "atom": "N", "proton_affinity_kcal_per_mol": 227.0}
{"ion_formed": "COc1nc(C[NH3+])cs1", "atom": "N", "proton_affinity_kcal_per_mol": 223.8}
{"ion_formed": "C[OH+]c1nc(CN)cs1", "atom": "O", "proton_affinity_kcal_per_mol": 176.6}

COCPC

{"ion_formed": "COC[PH2+]C", "atom": "P", "proton_affinity_kcal_per_mol": 216.0}
{"ion_formed": "C[OH+]CPC", "atom": "O", "proton_affinity_kcal_per_mol": 193.5}

CCCC(O)C(N)=O

{"ion_formed": "CCCC(O)C(N)=[OH+]", "atom": "O", "proton_affinity_kcal_per_mol": 211.7}